Vibrations (computed, isolated molecules, harmonic):

COCCC(=O)/C=C(\O)NC(C)=O, C8H13NO4

Frequencies (harmonic, cm-1): 15, 37, 49, 71, 82, 101, 121, 149, 208, 212, 236, 281, 295, 341, 378, 416, 494, 548, 559, 604, 619, 673, 727, 744, 811, 865, 934, 942, 1000, 1016, 1023, 1042, 1047, 1061, 1090, 1162, 1173, 1190, 1209, 1245, 1260, 1282, 1308, 1342, 1386, 1404, 1422, 1459, 1474, 1480, 1485, 1495, 1500, 1511, 1527, 1558, 1649, 1696, 1796, 2799, 2992, 2998, 3042, 3052, 3054, 3055, 3119, 3127, 3140, 3177, 3289, 3624
Zero-point energy: 558 kJ/mol
Entropy at 298.15 K (vibrations below 60 cm^-1 counted as 60): 507.6 J/(mol K)
Rotational constants (GHz): 1.542, 0.330, 0.306

COCCONc1cc(NC(=O)[C@@H]2[C@@H]3CC[C@@H]3C[C@H]2C)[nH]n1, C15H24N4O3

Frequencies (harmonic, cm-1): 11, 21, 26, 38, 56, 59, 71, 85, 90, 123, 130, 153, 180, 198, 218, 234, 240, 250, 280, 319, 337, 344, 350, 360, 388, 405, 428, 482, 498, 563, 577, 584, 606, 663, 691, 700, 717, 746, 758, 773, 785, 812, 856, 867, 869, 877, 886, 898, 901, 928, 956, 977, 1006, 1010, 1016, 1041, 1053, 1058, 1062, 1068, 1091, 1122, 1129, 1142, 1147, 1174, 1175, 1177, 1187, 1190, 1192, 1208, 1228, 1232, 1238, 1262, 1267, 1271, 1280, 1293, 1305, 1308, 1312, 1320, 1342, 1345, 1374, 1393, 1396, 1410, 1417, 1440, 1447, 1482, 1482, 1493, 1500, 1501, 1502, 1504, 1505, 1511, 1512, 1521, 1559, 1577, 1650, 1730, 2987, 2996, 3005, 3020, 3025, 3026, 3035, 3052, 3052, 3060, 3073, 3082, 3084, 3092, 3096, 3101, 3114, 3115, 3134, 3138, 3261, 3524, 3651, 3658
Zero-point energy: 1034 kJ/mol
Entropy at 298.15 K (vibrations below 60 cm^-1 counted as 60): 655.1 J/(mol K)
Rotational constants (GHz): 0.512, 0.109, 0.099

COCCONc1cc(NC(=O)[C@@H]2[C@@H]3CC[C@H]3C[C@@H]2C)[nH]n1, C15H24N4O3

Frequencies (harmonic, cm-1): 14, 27, 34, 50, 59, 63, 81, 94, 111, 140, 159, 174, 207, 214, 235, 250, 270, 284, 290, 333, 348, 363, 367, 390, 406, 424, 450, 484, 494, 541, 549, 570, 594, 636, 681, 696, 706, 722, 762, 790, 809, 816, 820, 838, 862, 881, 888, 902, 909, 918, 938, 974, 1008, 1013, 1028, 1032, 1049, 1055, 1061, 1070, 1098, 1120, 1125, 1140, 1148, 1172, 1179, 1180, 1191, 1193, 1199, 1217, 1224, 1230, 1237, 1250, 1258, 1274, 1278, 1289, 1316, 1320, 1323, 1324, 1348, 1356, 1389, 1399, 1402, 1416, 1422, 1433, 1450, 1476, 1479, 1491, 1500, 1500, 1507, 1508, 1510, 1511, 1513, 1523, 1561, 1579, 1650, 1723, 2983, 2990, 2996, 3012, 3031, 3033, 3042, 3045, 3049, 3060, 3070, 3071, 3096, 3105, 3106, 3117, 3129, 3130, 3133, 3140, 3267, 3505, 3653, 3667
Zero-point energy: 1037 kJ/mol
Entropy at 298.15 K (vibrations below 60 cm^-1 counted as 60): 639.4 J/(mol K)
Rotational constants (GHz): 0.436, 0.153, 0.127

O=CN(CCC(=O)O)CC(F)F, C6H9F2NO3

Frequencies (harmonic, cm-1): 40, 48, 57, 79, 108, 118, 191, 238, 278, 309, 334, 400, 436, 508, 520, 548, 615, 633, 665, 782, 804, 839, 926, 948, 979, 1020, 1027, 1079, 1112, 1165, 1177, 1216, 1254, 1266, 1314, 1348, 1394, 1405, 1414, 1422, 1430, 1432, 1461, 1468, 1477, 1500, 1748, 1805, 3000, 3064, 3071, 3084, 3098, 3119, 3134, 3151, 3770
Zero-point energy: 424 kJ/mol
Entropy at 298.15 K (vibrations below 60 cm^-1 counted as 60): 464.3 J/(mol K)
Rotational constants (GHz): 1.459, 0.557, 0.463

CC(=O)NCC(=O)OCC(C)(C)C, C9H17NO3

Frequencies (harmonic, cm-1): 22, 28, 48, 63, 65, 71, 150, 166, 180, 212, 223, 259, 266, 275, 302, 335, 362, 410, 420, 464, 473, 541, 590, 630, 640, 707, 779, 932, 939, 955, 958, 958, 966, 999, 1013, 1026, 1032, 1062, 1067, 1084, 1182, 1242, 1244, 1245, 1261, 1282, 1313, 1328, 1388, 1403, 1405, 1407, 1425, 1443, 1482, 1487, 1491, 1493, 1495, 1501, 1503, 1514, 1518, 1530, 1554, 1741, 1790, 3028, 3030, 3034, 3051, 3056, 3059, 3088, 3101, 3102, 3106, 3109, 3113, 3121, 3124, 3146, 3147, 3636
Zero-point energy: 678 kJ/mol
Entropy at 298.15 K (vibrations below 60 cm^-1 counted as 60): 532.3 J/(mol K)
Rotational constants (GHz): 2.259, 0.270, 0.256

FC(F)[C@@H]1OCC[C@@H]2C[C@H](F)CC[C@@H]21, C10H15F3O

Frequencies (harmonic, cm-1): 70, 80, 122, 141, 160, 198, 243, 271, 314, 337, 364, 390, 394, 425, 494, 508, 555, 584, 596, 694, 743, 796, 823, 858, 895, 902, 935, 963, 973, 1006, 1030, 1046, 1066, 1098, 1104, 1117, 1127, 1134, 1157, 1175, 1181, 1204, 1237, 1256, 1273, 1281, 1314, 1326, 1330, 1351, 1356, 1366, 1382, 1391, 1393, 1399, 1404, 1413, 1419, 1426, 1464, 1472, 1483, 1489, 1510, 1512, 2977, 2987, 3001, 3030, 3033, 3035, 3049, 3055, 3068, 3082, 3094, 3103, 3114, 3117, 3123
Zero-point energy: 648 kJ/mol
Entropy at 298.15 K (vibrations below 60 cm^-1 counted as 60): 451.5 J/(mol K)
Rotational constants (GHz): 1.207, 0.473, 0.391